Computed bonds broken and formed (isolated molecules, 298.15 K, bond dissociation enthalpies in kJ/mol, from a machine-learned potential, ±1.9 kJ/mol)

NCNCC(N)=O + hydrogen sulfide, S → NS + CNCC(N)=O: ΔH 50 kJ/mol
  broken: N-C in NCNCC(N)=O 341, S-H in hydrogen sulfide, S 380
  formed: N-S in NS 279, C-H in CNCC(N)=O 392

NCNCC=O + chloromethane, CCl → methylamine, CN + O=CCNCCl: ΔH -4 kJ/mol
  broken: N-C in NCNCC=O 339, C-Cl in chloromethane, CCl 350
  formed: N-C in methylamine, CN 352, C-Cl in O=CCNCCl 341